Reaction energies (calculated, isolated molecules, 298.15 K, ±3 kJ/mol):

reaction: reaction enthalpy (kJ/mol), ΔG (kJ/mol), log10 K
CC(C)(C)c1cccc(C=CO)c1 + C ⇌ C=CO + Cc1cccc(C(C)(C)C)c1: 27.4, 15.5, -2.7
CC(C)(C)c1cccc(C=CO)c1 + O ⇌ CC(C)(C)c1cccc(C(O)CO)c1: -23.2, 23.4, -4.1
CC(C)(C)c1cccc(C=CO)c1 + Cl ⇌ CC(C)(C)c1cccc(C(Cl)CO)c1: -41.1, 3.6, -0.6
CC(C)(C)c1cccc(C=CO)c1 + O ⇌ CC(C)(C)c1cccc(CC(O)O)c1: -58.1, -10.2, 1.8
CC(C)C=Cc1cccc([Si](C)(C)C)c1 + O ⇌ CC(C)C(O)Cc1cccc([Si](C)(C)C)c1: -34.5, 17.0, -3.0
CC(C)C=Cc1cccc([Si](C)(C)C)c1 + O ⇌ CC(C)CC(O)c1cccc([Si](C)(C)C)c1: -30.9, 17.9, -3.1
CC(C)C=Cc1cccc([Si](C)(C)C)c1 + O[N+](=O)[O-] ⇌ CC(C)C=Cc1cccc([Si](C)(C)C)c1[N+](=O)[O-] + O: -117.8, -109.1, 19.1
CC(C)C=Cc1cccc([Si](C)(C)C)c1 + Cl ⇌ CC(C)C(Cl)Cc1cccc([Si](C)(C)C)c1: -57.1, -8.6, 1.5
CC(C)c1cccc(C=CC2CO2)c1 + C=CC=C ⇌ CC(C)c1cccc(C2CC=CCC2C2CO2)c1: -157.4, -92.8, 16.3
CC(C)c1cccc(C=CC2CO2)c1 + O[N+](=O)[O-] ⇌ CC(C)c1cccc(C=CC2CO2)c1[N+](=O)[O-] + O: -106.8, -99.9, 17.5
CC(C)c1cccc(C=CC2CO2)c1 + ClCl ⇌ CC(C)c1cccc(C=CC2(Cl)CO2)c1 + Cl: -127.0, -122.9, 21.5
CC(C)c1cccc(C=CC2CO2)c1 + O ⇌ CC(C)c1cccc(C(O)CC2CO2)c1: -34.1, 15.9, -2.8
CC(C)c1cccc(C=CCF)c1 + Br ⇌ CC(C)c1cccc(CC(Br)CF)c1: -66.5, -16.6, 2.9
CC(C)c1cccc(C=CCF)c1 + Br ⇌ CC(C)c1cccc(C(Br)CCF)c1: -66.6, -18.5, 3.2
CC(C)c1cccc(C=CCF)c1 + ClCl ⇌ CC(C)c1ccc(Cl)c(C=CCF)c1 + Cl: -120.7, -118.0, 20.7
CC(C)c1cccc(C=CCF)c1 + Cl ⇌ CC(C)c1cccc(C(Cl)CCF)c1: -57.5, -9.8, 1.7
CC(C)c1cccc(C=CCN)c1 + ClCl ⇌ CC(C)c1cccc(C=CC(N)Cl)c1 + Cl: -147.7, -143.4, 25.1
CC(C)c1cccc(C=CCN)c1 + C ⇌ C=CCN + Cc1cccc(C(C)C)c1: 29.3, 19.1, -3.3
CC(C)c1cccc(C=CCN)c1 + ClCl ⇌ CC(C)c1cccc(C=CCN)c1Cl + Cl: -119.2, -114.9, 20.1
CC(C)c1cccc(C=CCN)c1 + Cl ⇌ CC(C)c1cccc(C(Cl)CCN)c1: -54.6, -7.7, 1.4
CC(C)c1cccc(C=CCO)c1 + [H][H] ⇌ CC(C)c1cccc(CCCO)c1: -113.1, -74.5, 13.0
CC(C)c1cccc(C=CCO)c1 ⇌ CC(C)c1cccc(C=CC=O)c1 + [H][H]: 54.1, 18.6, -3.3
CC(C)c1cccc(C=CCO)c1 + ClCl ⇌ CC(C)c1cccc(C=CC(O)Cl)c1 + Cl: -139.1, -134.5, 23.6
CC(C)c1cccc(C=CCO)c1 + C ⇌ C=CCO + Cc1cccc(C(C)C)c1: 30.8, 19.7, -3.5
CC(C)c1cccc(C=Cc2ccc(Cl)cc2)c1 + ClCl ⇌ CC(C)c1cc(C=Cc2ccc(Cl)cc2)ccc1Cl + Cl: -122.9, -118.9, 20.8
CC(C)c1cccc(C=Cc2ccc(Cl)cc2)c1 + Cl ⇌ CC(C)c1cccc(C(Cl)Cc2ccc(Cl)cc2)c1: -46.3, 3.0, -0.5
CC(C)c1cccc(C=Cc2ccc(Cl)cc2)c1 + ClCl ⇌ CC(C)c1ccc(Cl)c(C=Cc2ccc(Cl)cc2)c1 + Cl: -121.7, -118.6, 20.8
CC(C)c1cccc(C=Cc2ccc(Cl)cc2)c1 + O[N+](=O)[O-] ⇌ CC(C)c1cccc(C=Cc2ccc(Cl)cc2[N+](=O)[O-])c1 + O: -107.8, -99.5, 17.4
CC=Cc1cccc(C(=O)O)c1 + O[N+](=O)[O-] ⇌ CC=Cc1ccc([N+](=O)[O-])c(C(=O)O)c1 + O: -96.6, -89.7, 15.7
CC=Cc1cccc(C(=O)O)c1 + Br ⇌ CCC(Br)c1cccc(C(=O)O)c1: -58.9, -11.1, 1.9
CC=Cc1cccc(C(=O)O)c1 + O ⇌ CC(O)Cc1cccc(C(=O)O)c1: -38.4, 10.9, -1.9
CC=Cc1cccc(C(=O)O)c1 + CN ⇌ CC=Cc1cccc(C(=O)NC)c1 + O: -23.5, -20.7, 3.6